## Conformers (calculated, isolated molecules, atoms numbered as in the SMILES, hydrogens last, ±0.1 kcal/mol)

### CC(C)[C@H]1C[C@@H]1C(F)(F)F

conformer: shape | energy above the lowest (kcal/mol)
- 1: C1-C2-C4-C5 83°; C5-C6-C7-F8 -35° | 0.00
- 2: C1-C2-C4-C5 -150°; C5-C6-C7-F8 87° | 1.37
- 3: C1-C2-C4-C5 78°; C5-C6-C7-F8 85° | 1.57

### CC(C)[C@H]1C[C@H]1C(N)=O

- 1: C1-C2-C4-C5 85°; C5-C6-C7-N8 -162°; C6-C7-N8-H21 -173° | 0.00
- 2: C1-C2-C4-C5 81°; C5-C6-C7-N8 -16°; C6-C7-N8-H21 -20° | 2.52
- 3: C1-C2-C4-C5 -130°; C5-C6-C7-N8 -164°; C6-C7-N8-H21 -174° | 4.04
- 4: C1-C2-C4-C5 -29°; C5-C6-C7-N8 -34°; C6-C7-N8-H21 -173° | 5.44
- 5: C1-C2-C4-C5 -17°; C5-C6-C7-N8 -42°; C6-C7-N8-H21 -7° | 5.55

### CC(C)[C@H]1C[C@H]1[C@@H]1CO1

- 1: C1-C2-C4-C5 86°; C5-C6-C7-C8 -127° | 0.00
- 2: C1-C2-C4-C5 81°; C5-C6-C7-C8 -2° | 1.24
- 3: C1-C2-C4-C5 80°; C5-C6-C7-C8 149° | 2.84
- 4: C1-C2-C4-C5 146°; C5-C6-C7-C8 -126° | 3.75

### CC(C)[C@H]1C[C@@H]1[C@H]1CO1

- 1: C1-C2-C4-C5 -155°; C5-C6-C7-C8 -116° | 0.00
- 2: C1-C2-C4-C5 -154°; C5-C6-C7-C8 123° | 0.52
- 3: C1-C2-C4-C5 -153°; C5-C6-C7-C8 -10° | 1.32
- 4: C1-C2-C4-C5 -32°; C5-C6-C7-C8 -117° | 1.42
- 5: C1-C2-C4-C5 76°; C5-C6-C7-C8 -116° | 1.72

### CC(C)[C@H]1C[C@@H]1[C@@H]1CO1

- 1: C1-C2-C4-C5 84°; C5-C6-C7-C8 46° | 0.00
- 2: C1-C2-C4-C5 84°; C5-C6-C7-C8 169° | 0.64
- 3: C1-C2-C4-C5 83°; C5-C6-C7-C8 -62° | 1.08
- 4: C1-C2-C4-C5 82°; C5-C6-C7-C8 46° | 1.52
- 5: C1-C2-C4-C5 -153°; C5-C6-C7-C8 169° | 2.06

### CC(C)[C@H]1C[C@H]1CC#N

- 1: C1-C2-C4-C5 -158°; C5-C6-C7-C8 159° | 0.00
- 2: C1-C2-C4-C5 -153°; C5-C6-C7-C8 -81° | 0.35